Computed geometry (isolated molecules, Å, at the energy minimum):

**NC(=O)[C@@H](C=O)C[SiH3], C4H9NO2Si**

17
NC(=O)[C@@H](C=O)C[SiH3]
H 0.416 -1.757 2.137
C -0.210 0.447 -1.186
O -1.479 0.581 1.269
Si 0.467 2.188 -1.010
C 0.014 -1.961 -0.454
H 1.942 2.121 -1.117
O 0.434 -2.881 0.204
N -0.136 -0.930 2.299
H -1.299 0.493 -1.231
H 0.141 0.056 -2.145
C 0.204 -0.503 -0.071
H 0.117 2.791 0.285
H -0.714 -0.899 3.120
H -0.542 -2.140 -1.390
H 1.266 -0.406 0.175
C -0.573 -0.225 1.225
H -0.049 3.025 -2.111

Rotational constants (GHz): 2.491, 1.131, 0.873

**CP(C)[C@@H]1CC[C@@H](S(N)(=O)=O)NC1, C7H17N2O2PS**

30
CP(C)[C@@H]1CC[C@@H](S(N)(=O)=O)NC1
C 1.609 -0.217 1.278
H -1.205 -0.373 -0.410
C -2.581 1.843 -1.682
H 1.620 0.201 -1.383
H 0.311 -1.703 3.634
N 1.296 -1.163 0.223
H -3.160 2.167 -2.547
H 0.584 2.057 0.055
H 2.129 -1.707 0.024
C 0.387 0.608 1.640
H -2.259 -0.886 -2.610
H -0.387 -0.059 2.028
H -2.429 2.712 -1.045
C 0.850 -0.482 -0.996
P -0.969 1.185 -2.270
H -3.155 1.092 -1.136
S 2.239 -1.155 2.667
H 0.714 -2.745 2.368
H -2.158 0.104 -4.079
C -1.602 -0.259 -3.216
O 2.452 -0.252 3.751
C -0.417 0.320 -0.727
H 0.674 -1.246 -1.752
H 2.447 0.453 1.030
C -0.147 1.319 0.399
H 0.649 1.320 2.421
N 1.049 -2.172 3.131
H -0.775 -0.863 -3.588
H -1.055 1.865 0.658
O 3.290 -1.964 2.140

Rotational constants (GHz): 1.668, 0.277, 0.259

**N[C@@H](CO)C(=O)NCC(=O)O, C5H10N2O4**

21
N[C@@H](CO)C(=O)NCC(=O)O
H -2.854 0.135 0.111
H -2.900 1.332 -1.198
C -0.195 0.185 0.566
H 0.284 -2.091 0.973
O -0.737 -0.703 1.233
C 2.149 -1.971 0.619
H -1.725 -1.201 -1.243
H 3.042 -0.111 1.129
N -0.208 1.872 -1.204
H -0.572 2.789 -1.422
N 1.130 0.294 0.444
H -1.294 1.980 0.574
H -0.269 1.317 -2.051
H 1.454 1.013 -0.186
C -2.287 0.577 -0.707
H 1.729 -0.609 2.215
O 1.001 -2.654 0.608
C -1.020 1.232 -0.175
O 3.183 -2.446 0.237
O -1.964 -0.388 -1.695
C 2.053 -0.552 1.175

Rotational constants (GHz): 2.005, 0.637, 0.584